Heats of reaction (calculated, gas phase, 298.15 K, machine-learned potential, ±0.7 kcal/mol)

reaction: type; heat of reaction (kcal/mol); Gibbs energy of reaction (kcal/mol); log10 K
CSc1cnc([N+](=O)[O-])c([N+](=O)[O-])n1 + O → CSc1cnc([N+](=O)[O-])cn1 + O[N+](=O)[O-]: reverse of the nitration of the aromatic ring with nitric acid; 18.6; 17.1; -12.6
CSc1cnc(N)cn1 + 2 O → CSc1cnc([N+](=O)[O-])cn1 + 3 [H][H]: reverse of the reduction of the nitro group with hydrogen; 117.2; 114.0; -83.6
CSc1ncc([N+](=O)[O-])nc1[N+](=O)[O-] + O → CSc1cnc([N+](=O)[O-])cn1 + O[N+](=O)[O-]: reverse of the nitration of the aromatic ring with nitric acid; 22.0; 20.1; -14.7
O=[N+]([O-])c1cnc(SCCl)cn1 + Cl → CSc1cnc([N+](=O)[O-])cn1 + ClCl: reverse of the chlorination of a saturated carbon; 24.6; 23.8; -17.5
CSc1ncc([N+](=O)[O-])nc1Cl + Cl → CSc1cnc([N+](=O)[O-])cn1 + ClCl: reverse of the chlorination of the aromatic ring; 29.3; 28.4; -20.9
CSc1cnc([N+](=O)[O-])c(Cl)n1 + Cl → CSc1cnc([N+](=O)[O-])cn1 + ClCl: reverse of the chlorination of the aromatic ring; 24.6; 24.1; -17.7
CS(=O)c1cnc([N+](=O)[O-])cn1 + O → CSc1cnc([N+](=O)[O-])cn1 + OO: reverse of the oxidation of the sulfur atom with hydrogen peroxide; 45.2; 43.8; -32.1
CC(=O)OCC(C)(Cl)CN(C)C + Cl → CC(=O)OCC(C)CN(C)C + ClCl: reverse of the chlorination of a saturated carbon; 30.5; 30.0; -22.0
CCCN(C)C + CCOC(C)=O → CC(=O)OCC(C)CN(C)C + C: reverse of the exchange of groups with methane; -5.1; -1.9; 1.4
CC(=O)O + CC(CO)CN(C)C → CC(=O)OCC(C)CN(C)C + O: reverse of the hydrolysis of the C(=O)-O bond; -1.8; -0.6; 0.5
CC(=O)OC(Cl)C(C)CN(C)C + Cl → CC(=O)OCC(C)CN(C)C + ClCl: reverse of the chlorination of a saturated carbon; 30.7; 30.1; -22.1